# Calculated electron affinities of radicals (isolated molecules, 298.15 K, ±0.5 kcal/mol)

{"radical": "CCCC=N[CH]C(=O)OC", "anion": "CCCC=N[CH-]C(=O)OC", "electron_affinity_kcal_per_mol": 38.7}
{"radical": "CCCC=N[CH]C#N", "anion": "CCCC=N[CH-]C#N", "electron_affinity_kcal_per_mol": 40.5}
{"radical": "CCCC=N[CH]C(C)=O", "anion": "CCCC=N[CH-]C(C)=O", "electron_affinity_kcal_per_mol": 41.6}
{"radical": "[CH2]C(=O)CN=CCCC", "anion": "[CH2-]C(=O)CN=CCCC", "electron_affinity_kcal_per_mol": 45.6}
{"radical": "CCCC=N[CH]C=O", "anion": "CCCC=N[CH-]C=O", "electron_affinity_kcal_per_mol": 45.9}
{"radical": "[CH2]C(=O)OCN=CCCC", "anion": "[CH2-]C(=O)OCN=CCCC", "electron_affinity_kcal_per_mol": 46.5}